## Acidities of Oc1c[nH]c2cc(C(F)(F)F)ccc12, computed (gas phase, 298.15 K, ±0.6 kcal/mol)

| ion formed | atom | deprotonation enthalpy (kcal/mol) |
| --- | --- | --- |
| Oc1c[n-]c2cc(C(F)(F)F)ccc12 | N | 339.6 |
| [O-]c1c[nH]c2cc(C(F)(F)F)ccc12 | O | 345.0 |